Calculated bond dissociation enthalpies of COc1cc2cccc(CO)c2[nH]1 (gas phase, 298.15 K, machine-learned potential, ±0.6 kcal/mol)

{"bond": "C-H", "radicals_formed": "COc1[c]c2cccc(CO)c2[nH]1 + hydrogen atom ([H])", "bond_dissociation_enthalpy_kcal_per_mol": 120.4}
{"bond": "C-H", "radicals_formed": "COc1cc2cc[c]c(CO)c2[nH]1 + hydrogen atom ([H])", "bond_dissociation_enthalpy_kcal_per_mol": 113.2}
{"bond": "C-H", "radicals_formed": "COc1cc2[c]ccc(CO)c2[nH]1 + hydrogen atom ([H])", "bond_dissociation_enthalpy_kcal_per_mol": 113.1}
{"bond": "C-H", "radicals_formed": "COc1cc2c[c]cc(CO)c2[nH]1 + hydrogen atom ([H])", "bond_dissociation_enthalpy_kcal_per_mol": 112.9}
{"bond": "C-O", "radicals_formed": "methoxy radical (C[O]) + OCc1cccc2c[c][nH]c12", "bond_dissociation_enthalpy_kcal_per_mol": 108.8}
{"bond": "O-H", "radicals_formed": "COc1cc2cccc(C[O])c2[nH]1 + hydrogen atom ([H])", "bond_dissociation_enthalpy_kcal_per_mol": 105.1}
{"bond": "C-C", "radicals_formed": "COc1cc2ccc[c]c2[nH]1 + [CH2]O", "bond_dissociation_enthalpy_kcal_per_mol": 102.8}
{"bond": "C-H", "radicals_formed": "[CH2]Oc1cc2cccc(CO)c2[nH]1 + hydrogen atom ([H])", "bond_dissociation_enthalpy_kcal_per_mol": 98.9}
{"bond": "N-H", "radicals_formed": "COC1=Cc2cccc(CO)c2[N]1 + hydrogen atom ([H])", "bond_dissociation_enthalpy_kcal_per_mol": 85.9}
{"bond": "C-H", "radicals_formed": "COc1cc2cccc([CH]O)c2[nH]1 + hydrogen atom ([H])", "bond_dissociation_enthalpy_kcal_per_mol": 84.0}
{"bond": "C-O", "radicals_formed": "[CH2]c1cccc2cc(OC)[nH]c12 + hydroxyl radical ([OH])", "bond_dissociation_enthalpy_kcal_per_mol": 83.1}
{"bond": "C-O", "radicals_formed": "methyl radical ([CH3]) + [O]c1cc2cccc(CO)c2[nH]1", "bond_dissociation_enthalpy_kcal_per_mol": 49.1}